**Conformers (computed, isolated molecules, atoms numbered as in the SMILES, hydrogens last, machine-learned potential, ±0.4 kJ/mol)**

**CC[P@](C)c1nnc(O)n1[Si](C)(C)C**

conformer	shape	ΔE (kJ/mol)
1	C1-C2-P3-C4 171°; C2-P3-C5-N6 44°; N7-C8-O9-H23 0°; C8-N10-Si11-C12 -117°	0.00
2	C1-C2-P3-C4 44°; C2-P3-C5-N6 81°; N7-C8-O9-H23 0°; C8-N10-Si11-C12 108°	3.12
3	C1-C2-P3-C4 -73°; C2-P3-C5-N6 43°; N7-C8-O9-H23 0°; C8-N10-Si11-C12 -118°	3.47
4	C1-C2-P3-C4 45°; C2-P3-C5-N6 97°; N7-C8-O9-H23 0°; C8-N10-Si11-C12 -65°	6.36

**CC[P@](C)c1nnn([C@H](C#N)O/C=N\O)n1**

conformer	shape	ΔE (kJ/mol)
1	C1-C2-P3-C4 -180°; C2-P3-C5-N6 171°; N7-N8-C9-C10 -132°; N8-C9-O12-C13 71°; C9-O12-C13-N14 -171°	0.00
2	C1-C2-P3-C4 43°; C2-P3-C5-N6 -56°; N7-N8-C9-C10 -140°; N8-C9-O12-C13 -72°; C9-O12-C13-N14 177°	2.33
3	C1-C2-P3-C4 -77°; C2-P3-C5-N6 135°; N7-N8-C9-C10 41°; N8-C9-O12-C13 69°; C9-O12-C13-N14 -180°	3.25
4	C1-C2-P3-C4 177°; C2-P3-C5-N6 -73°; N7-N8-C9-C10 -140°; N8-C9-O12-C13 -72°; C9-O12-C13-N14 176°	3.75
5	C1-C2-P3-C4 -176°; C2-P3-C5-N6 -25°; N7-N8-C9-C10 43°; N8-C9-O12-C13 69°; C9-O12-C13-N14 179°	4.46